# Calculated conformers (isolated molecules, atoms numbered as in the SMILES, hydrogens last, from a machine-learned potential, ±0.1 kcal/mol)

## COc1cc(C2CC2)ccn1

conformer	shape	relative energy (kcal/mol)
1	C1-O2-C3-C4 -180°; C4-C5-C6-C7 -144°	0.00
2	C1-O2-C3-C4 -179°; C4-C5-C6-C7 36°	0.16
3	C1-O2-C3-C4 180°; C4-C5-C6-C7 53°	1.66
4	C1-O2-C3-C4 180°; C4-C5-C6-C7 -138°	1.77

## COc1cc(CO)ccn1

conformer	shape	relative energy (kcal/mol)
1	C1-O2-C3-C4 179°; C4-C5-C6-O7 17°; C5-C6-O7-H17 64°	0.00
2	C1-O2-C3-C4 179°; C4-C5-C6-O7 -145°; C5-C6-O7-H17 62°	0.02
3	C1-O2-C3-C4 -178°; C4-C5-C6-O7 -1°; C5-C6-O7-H17 179°	0.49
4	C1-O2-C3-C4 -179°; C4-C5-C6-O7 165°; C5-C6-O7-H17 175°	0.82

## COc1cc(Cc2ccccc2)ccn1

conformer	shape	relative energy (kcal/mol)
1	C1-O2-C3-C4 -179°; C4-C5-C6-C7 -119°; C5-C6-C7-C8 -114°	0.00
2	C1-O2-C3-C4 -179°; C4-C5-C6-C7 -145°; C5-C6-C7-C8 71°	0.13
3	C1-O2-C3-C4 178°; C4-C5-C6-C7 -98°; C5-C6-C7-C8 -95°	0.37
4	C1-O2-C3-C4 -180°; C4-C5-C6-C7 -54°; C5-C6-C7-C8 115°	0.41
5	C1-O2-C3-C4 179°; C4-C5-C6-C7 55°; C5-C6-C7-C8 50°	0.47

## COc1cc(O)ccn1

conformer	shape	relative energy (kcal/mol)
1	C1-O2-C3-C4 -180°; C4-C5-O6-H14 0°	0.00
2	C1-O2-C3-C4 -180°; C4-C5-O6-H14 -179°	0.31
3	C1-O2-C3-C4 0°; C4-C5-O6-H14 180°	4.02
4	C1-O2-C3-C4 0°; C4-C5-O6-H14 0°	4.46